## Vibrations (calculated, gas phase, harmonic)

### CN[C@@H]1NC[C@@](C=O)(C(=O)OC)C[C@@H](O)S1, C9H16N2O4S

Vibrational wavenumbers, cm⁻¹: 32, 39, 56, 73, 101, 114, 136, 160, 165, 190, 194, 204, 246, 252, 272, 312, 316, 342, 348, 377, 379, 418, 429, 483, 529, 574, 622, 673, 707, 724, 760, 765, 788, 827, 881, 907, 965, 987, 1009, 1018, 1053, 1095, 1114, 1140, 1143, 1157, 1169, 1185, 1202, 1215, 1224, 1234, 1264, 1274, 1308, 1320, 1346, 1363, 1391, 1395, 1402, 1426, 1454, 1477, 1491, 1496, 1497, 1498, 1504, 1507, 1508, 1531, 1769, 1792, 2930, 3019, 3023, 3040, 3068, 3071, 3088, 3094, 3124, 3131, 3135, 3152, 3183, 3528, 3531, 3819
Zero-point energy: 689.4 kJ/mol
Entropy at 298.15 K (vibrations below 60 cm^-1 counted as 60): 557.7 J/(mol K)
Rotational constants (GHz): 0.802, 0.318, 0.287

### CN[C@@H]1NC[C@@](C=O)(C(=O)OC)C[C@H](O)S1, C9H16N2O4S

Vibrational wavenumbers, cm⁻¹: 34, 50, 65, 85, 108, 116, 148, 153, 167, 198, 206, 233, 246, 250, 284, 300, 319, 351, 365, 392, 444, 478, 494, 525, 537, 612, 644, 679, 755, 776, 797, 819, 844, 869, 889, 924, 948, 965, 995, 1016, 1059, 1098, 1114, 1146, 1154, 1167, 1179, 1186, 1195, 1220, 1222, 1256, 1271, 1295, 1315, 1329, 1348, 1357, 1378, 1405, 1421, 1443, 1460, 1471, 1475, 1478, 1488, 1497, 1499, 1506, 1508, 1532, 1767, 1801, 2975, 2992, 3005, 3037, 3066, 3069, 3078, 3090, 3092, 3130, 3137, 3154, 3186, 3511, 3519, 3553
Zero-point energy: 692.1 kJ/mol
Entropy at 298.15 K (vibrations below 60 cm^-1 counted as 60): 547.2 J/(mol K)
Rotational constants (GHz): 0.986, 0.285, 0.278

### CN[C@@H]1NC[C@](C=O)(C(=O)OC)C[C@H](O)S1, C9H16N2O4S

Vibrational wavenumbers, cm⁻¹: 19, 49, 84, 94, 106, 118, 133, 153, 165, 180, 199, 217, 254, 273, 292, 305, 318, 343, 357, 387, 433, 439, 479, 524, 564, 605, 641, 653, 718, 740, 774, 809, 834, 860, 888, 893, 936, 993, 1009, 1028, 1073, 1075, 1096, 1128, 1130, 1170, 1179, 1186, 1213, 1222, 1230, 1252, 1270, 1274, 1314, 1328, 1344, 1351, 1371, 1395, 1422, 1456, 1462, 1475, 1478, 1486, 1490, 1496, 1501, 1508, 1509, 1526, 1770, 1786, 2957, 2960, 3005, 3049, 3068, 3072, 3095, 3101, 3109, 3122, 3151, 3152, 3184, 3527, 3543, 3664
Zero-point energy: 691.4 kJ/mol
Entropy at 298.15 K (vibrations below 60 cm^-1 counted as 60): 547.4 J/(mol K)
Rotational constants (GHz): 0.753, 0.345, 0.298

### O=S(=O)(N[C@@H]1CNCC[C@@H]2CCCC[C@@H]21)c1ccccc1, C16H24N2O2S

Vibrational wavenumbers, cm⁻¹: 22, 36, 51, 69, 91, 130, 131, 180, 190, 191, 211, 235, 257, 298, 305, 318, 335, 356, 391, 406, 408, 420, 448, 471, 477, 508, 522, 539, 568, 598, 615, 622, 671, 704, 731, 742, 768, 773, 816, 845, 853, 865, 886, 905, 921, 942, 948, 954, 990, 998, 1010, 1013, 1016, 1030, 1045, 1053, 1058, 1073, 1096, 1097, 1110, 1118, 1121, 1151, 1164, 1175, 1177, 1194, 1201, 1204, 1231, 1242, 1263, 1287, 1294, 1296, 1314, 1323, 1331, 1343, 1344, 1348, 1365, 1368, 1377, 1383, 1391, 1393, 1402, 1414, 1424, 1432, 1465, 1479, 1480, 1489, 1494, 1496, 1500, 1510, 1513, 1515, 1518, 1630, 1636, 2968, 2988, 2988, 3007, 3012, 3014, 3017, 3024, 3033, 3044, 3063, 3070, 3072, 3076, 3077, 3082, 3089, 3185, 3194, 3202, 3209, 3213, 3563, 3568
Zero-point energy: 1028.0 kJ/mol
Entropy at 298.15 K (vibrations below 60 cm^-1 counted as 60): 576.8 J/(mol K)
Rotational constants (GHz): 0.390, 0.264, 0.199

### O=S(=O)(N[C@@H]1CNCC[C@@H]2CCCC[C@H]21)c1ccccc1, C16H24N2O2S

Vibrational wavenumbers, cm⁻¹: 22, 32, 54, 64, 89, 109, 129, 166, 188, 211, 212, 227, 289, 302, 308, 318, 342, 367, 383, 402, 409, 427, 440, 453, 462, 485, 497, 526, 559, 579, 600, 622, 633, 705, 730, 743, 768, 784, 829, 858, 866, 870, 903, 904, 930, 945, 949, 978, 998, 998, 1004, 1013, 1016, 1033, 1046, 1058, 1072, 1079, 1097, 1109, 1120, 1125, 1131, 1144, 1151, 1175, 1180, 1195, 1204, 1207, 1235, 1240, 1250, 1275, 1286, 1298, 1311, 1323, 1324, 1328, 1345, 1349, 1357, 1372, 1377, 1380, 1390, 1392, 1396, 1403, 1407, 1430, 1443, 1480, 1484, 1487, 1488, 1494, 1502, 1506, 1509, 1515, 1524, 1630, 1637, 2954, 2961, 2990, 2999, 3010, 3017, 3017, 3022, 3029, 3033, 3049, 3063, 3074, 3074, 3076, 3079, 3109, 3186, 3194, 3202, 3209, 3214, 3570, 3582
Zero-point energy: 1027.0 kJ/mol
Entropy at 298.15 K (vibrations below 60 cm^-1 counted as 60): 580.5 J/(mol K)
Rotational constants (GHz): 0.404, 0.226, 0.175

### O=S(=O)(N[C@@H]1CNCC[C@H]2CCCC[C@@H]21)c1ccccc1, C16H24N2O2S

Vibrational wavenumbers, cm⁻¹: 12, 40, 55, 74, 81, 104, 122, 162, 179, 188, 216, 250, 288, 305, 317, 320, 324, 351, 371, 402, 408, 430, 443, 443, 468, 496, 510, 548, 573, 591, 622, 636, 690, 704, 734, 754, 770, 782, 818, 844, 861, 866, 874, 898, 910, 948, 949, 970, 982, 993, 998, 1008, 1013, 1016, 1042, 1046, 1071, 1081, 1094, 1097, 1115, 1121, 1126, 1132, 1146, 1176, 1176, 1195, 1203, 1207, 1227, 1249, 1276, 1276, 1290, 1302, 1322, 1325, 1334, 1341, 1345, 1352, 1361, 1376, 1380, 1382, 1388, 1392, 1398, 1402, 1411, 1416, 1456, 1480, 1482, 1488, 1490, 1491, 1493, 1496, 1506, 1515, 1520, 1630, 1637, 2964, 3003, 3010, 3015, 3016, 3017, 3020, 3022, 3029, 3031, 3057, 3067, 3068, 3075, 3075, 3080, 3096, 3186, 3194, 3202, 3209, 3214, 3525, 3593
Zero-point energy: 1027.2 kJ/mol
Entropy at 298.15 K (vibrations below 60 cm^-1 counted as 60): 580.5 J/(mol K)
Rotational constants (GHz): 0.394, 0.256, 0.186